Heats of reaction, computed (isolated molecules, 298.15 K, from a machine-learned potential, ±0.03 eV)

reaction,type,ΔH (eV),ΔG (eV)
Nc1cncc(CO)c1 + ClCl ⇌ Nc1cncc(C(O)Cl)c1 + Cl,chlorination of a saturated carbon,-1.416,-1.377
Nc1cncc(CO)c1 + ClCl ⇌ Nc1cnc(Cl)c(CO)c1 + Cl,chlorination of the aromatic ring,-1.356,-1.322
Nc1cncc(CO)c1 + C ⇌ CO + Cc1cncc(N)c1,exchange of groups with methane,0.203,0.101
Nc1cncc(CO)c1 + O[N+](=O)[O-] ⇌ Nc1cnc([N+](=O)[O-])c(CO)c1 + O,nitration of the aromatic ring with nitric acid,-1.321,-1.224
N#Cc1ccnc(N)n1 + ClCl ⇌ N#Cc1cc(Cl)nc(N)n1 + Cl,chlorination of the aromatic ring,-1.312,-1.297
N#Cc1ccnc(N)n1 + ClCl ⇌ N#Cc1nc(N)ncc1Cl + Cl,chlorination of the aromatic ring,-1.096,-1.079
N#Cc1ccnc(N)n1 + O[N+](=O)[O-] ⇌ N#Cc1cc([N+](=O)[O-])nc(N)n1 + O,nitration of the aromatic ring with nitric acid,-1.100,-1.062
N#Cc1ccnc(N)n1 + O[N+](=O)[O-] ⇌ N#Cc1nc(N)ncc1[N+](=O)[O-] + O,nitration of the aromatic ring with nitric acid,-0.964,-0.914